# Calculated effects of one substituent (isolated molecules, 298.15 K, ±0.6 kcal/mol)

## Bond dissociation enthalpy

{"substituent": "ethyl", "molecule": "CCCOC(=S)CC(C)C", "product": "CCCO[C]=S + [CH2]C(C)C", "bond_dissociation_enthalpy_kcal_per_mol": 90.2}
{"substituent": "H", "molecule": "COC(=S)CC(C)C", "product": "CO[C]=S + [CH2]C(C)C", "bond_dissociation_enthalpy_kcal_per_mol": 90.5}
{"substituent": "propargyl", "molecule": "C#CCCOC(=S)CC(C)C", "product": "C#CCCO[C]=S + [CH2]C(C)C", "bond_dissociation_enthalpy_kcal_per_mol": 90.5}
{"substituent": "trifluoromethoxy", "molecule": "CC(C)CC(=S)OCOC(F)(F)F", "product": "[CH2]C(C)C + FC(F)(F)OCO[C]=S", "bond_dissociation_enthalpy_kcal_per_mol": 92.1}
{"substituent": "methylsulfinyl", "molecule": "CC(C)CC(=S)OCS(C)=O", "product": "[CH2]C(C)C + CS(=O)CO[C]=S", "bond_dissociation_enthalpy_kcal_per_mol": 92.2}

{"substituent": "H", "molecule": "CC(=O)NCOC(=O)c1ccccc1", "product": "CC(=O)NCOC(=O)c1[c]cccc1 + [H]", "bond_dissociation_enthalpy_kcal_per_mol": 114.0}
{"substituent": "tert-butyl", "molecule": "CC(=O)NCOC(=O)c1cccc(C(C)(C)C)c1", "product": "CC(=O)NCOC(=O)c1[c]ccc(C(C)(C)C)c1 + [H]", "bond_dissociation_enthalpy_kcal_per_mol": 114.3}
{"substituent": "mercapto", "molecule": "CC(=O)NCOC(=O)c1cccc(S)c1", "product": "CC(=O)NCOC(=O)c1[c]ccc(S)c1 + [H]", "bond_dissociation_enthalpy_kcal_per_mol": 114.7}
{"substituent": "methylthio", "molecule": "CSc1cccc(C(=O)OCNC(C)=O)c1", "product": "CSc1cc[c]c(C(=O)OCNC(C)=O)c1 + [H]", "bond_dissociation_enthalpy_kcal_per_mol": 114.8}
{"substituent": "isopropyl", "molecule": "CC(=O)NCOC(=O)c1cccc(C(C)C)c1", "product": "CC(=O)NCOC(=O)c1[c]ccc(C(C)C)c1 + [H]", "bond_dissociation_enthalpy_kcal_per_mol": 114.9}

## Proton affinity

{"substituent": "carboxy", "molecule": "O=C(O)C(=S)CCCl", "product": "O=C(O)C(=[SH+])CCCl", "proton_affinity_kcal_per_mol": 190.2}
{"substituent": "H", "molecule": "S=CCCCl", "product": "[SH+]=CCCCl", "proton_affinity_kcal_per_mol": 193.3}
{"substituent": "ethynyl", "molecule": "C#CC(=S)CCCl", "product": "C#CC(=[SH+])CCCl", "proton_affinity_kcal_per_mol": 197.5}
{"substituent": "isopropyl", "molecule": "CC(C)C(=S)CCCl", "product": "CC(C)C(=[SH+])CCCl", "proton_affinity_kcal_per_mol": 203.1}
{"substituent": "amino", "molecule": "NC(=S)CCCl", "product": "NC(=[SH+])CCCl", "proton_affinity_kcal_per_mol": 210.2}